Geometry and vibrations, computed (isolated molecules, Å, at the energy minimum):

N#CC[C@H]1CC=CC(=O)C1, C8H9NO

19
N#CC[C@H]1CC=CC(=O)C1
N 1.12 0.69 3.20
C 0.96 -0.18 2.45
C 0.74 -1.24 1.47
C 0.16 -0.70 0.16
C -1.21 -0.05 0.37
C -1.72 0.58 -0.88
C -0.92 0.95 -1.90
C 0.54 0.78 -1.83
O 1.26 1.06 -2.77
C 1.10 0.29 -0.52
H 1.70 -1.73 1.28
H 0.07 -1.97 1.91
H 0.03 -1.56 -0.50
H -1.93 -0.80 0.72
H -1.14 0.71 1.16
H -2.78 0.76 -0.96
H -1.31 1.39 -2.80
H 1.24 1.16 0.13
H 2.09 -0.14 -0.70

Frequencies (harmonic, cm-1): 66, 92, 110, 178, 269, 309, 370, 376, 398, 464, 497, 590, 642, 699, 749, 833, 882, 892, 910, 949, 991, 1007, 1039, 1092, 1119, 1161, 1186, 1252, 1254, 1280, 1301, 1336, 1358, 1393, 1410, 1422, 1467, 1478, 1486, 1668, 1748, 2296, 3013, 3022, 3039, 3061, 3070, 3106, 3107, 3168, 3203
Zero-point energy: 96.9 kcal/mol
Entropy at 298.15 K (vibrations below 60 cm^-1 counted as 60): 394.0 J/(mol K)
Rotational constants (GHz): 2.443, 0.888, 0.763

CS(=O)(=O)[C@H](N)C(=O)NCS, C4H10N2O3S2

21
CS(=O)(=O)[C@H](N)C(=O)NCS
C -1.46 1.61 -0.12
S -1.03 0.75 1.35
O -1.68 -0.54 1.36
O -1.21 1.62 2.48
C 0.75 0.47 1.17
N 1.40 1.74 1.12
C 1.09 -0.33 -0.10
O 1.92 0.08 -0.88
N 0.43 -1.51 -0.25
C 0.51 -2.21 -1.50
S -0.58 -1.54 -2.80
H -2.51 1.88 -0.01
H -0.83 2.49 -0.19
H -1.33 0.94 -0.97
H 0.97 -0.15 2.05
H 2.19 1.69 0.48
H 1.68 2.07 2.03
H -0.39 -1.64 0.33
H 0.29 -3.26 -1.34
H 1.52 -2.10 -1.89
H -1.71 -2.08 -2.32

Frequencies (harmonic, cm-1): 42, 58, 73, 92, 174, 194, 210, 220, 254, 291, 306, 329, 352, 375, 404, 433, 523, 528, 590, 675, 689, 731, 744, 784, 800, 892, 916, 974, 987, 1057, 1099, 1133, 1155, 1210, 1263, 1282, 1297, 1338, 1348, 1361, 1386, 1457, 1465, 1470, 1587, 1618, 1756, 2702, 3015, 3056, 3109, 3161, 3175, 3182, 3522, 3526, 3646
Zero-point energy: 100.1 kcal/mol
Entropy at 298.15 K (vibrations below 60 cm^-1 counted as 60): 469.4 J/(mol K)
Rotational constants (GHz): 1.362, 0.569, 0.486

NC[C@H](Br)Cc1ccco1, C7H10BrNO

20
NC[C@H](Br)Cc1ccco1
N 1.98 1.08 -1.13
C 0.68 0.65 -1.63
C -0.45 1.31 -0.87
Br -0.43 3.24 -1.25
C -0.39 1.11 0.64
C -0.53 -0.33 0.99
C 0.32 -1.26 1.47
C -0.42 -2.49 1.55
C -1.67 -2.20 1.11
O -1.76 -0.89 0.76
H 2.72 0.53 -1.55
H 2.14 2.05 -1.39
H 0.60 -0.43 -1.45
H 0.53 0.82 -2.70
H -1.40 0.98 -1.27
H -1.19 1.69 1.11
H 0.57 1.47 1.01
H 1.35 -1.10 1.72
H -0.08 -3.44 1.90
H -2.57 -2.78 1.00

Frequencies (harmonic, cm-1): 38, 51, 88, 131, 191, 225, 250, 298, 344, 351, 562, 611, 627, 656, 745, 764, 824, 851, 872, 880, 899, 919, 955, 1003, 1027, 1069, 1109, 1135, 1168, 1180, 1196, 1235, 1249, 1281, 1331, 1347, 1390, 1424, 1430, 1471, 1503, 1549, 1644, 1654, 3011, 3067, 3070, 3118, 3142, 3259, 3270, 3293, 3509, 3598
Zero-point energy: 102.7 kcal/mol
Entropy at 298.15 K (vibrations below 60 cm^-1 counted as 60): 427.3 J/(mol K)
Rotational constants (GHz): 2.191, 0.449, 0.403

COC/C=C/C(=O)CNC(C)=O, C8H13NO3

25
COC/C=C/C(=O)CNC(C)=O
C 3.42 -0.58 -3.61
O 2.51 -0.42 -2.54
C 3.10 -0.75 -1.32
C 2.13 -0.60 -0.21
C 0.86 -0.19 -0.36
C -0.03 -0.07 0.81
O 0.31 -0.33 1.95
C -1.43 0.41 0.51
N -2.20 0.46 1.71
C -3.51 0.82 1.69
C -4.21 0.82 3.03
O -4.08 1.13 0.66
H 2.90 -0.31 -4.52
H 4.29 0.06 -3.49
H 3.75 -1.62 -3.68
H 3.46 -1.79 -1.33
H 3.98 -0.12 -1.12
H 2.48 -0.84 0.79
H 0.48 0.06 -1.34
H -1.38 1.39 0.02
H -1.89 -0.26 -0.23
H -1.73 0.19 2.56
H -4.51 1.84 3.26
H -3.59 0.45 3.83
H -5.11 0.22 2.95

Frequencies (harmonic, cm-1): 25, 45, 46, 58, 62, 83, 132, 145, 199, 219, 223, 252, 268, 312, 379, 479, 486, 542, 594, 632, 644, 736, 786, 909, 949, 991, 996, 1002, 1014, 1051, 1062, 1064, 1118, 1175, 1189, 1194, 1240, 1241, 1263, 1271, 1309, 1327, 1391, 1412, 1423, 1481, 1481, 1485, 1497, 1501, 1502, 1520, 1550, 1697, 1736, 1757, 2963, 2987, 3001, 3027, 3054, 3059, 3060, 3144, 3149, 3150, 3169, 3199, 3626
Zero-point energy: 129.7 kcal/mol
Entropy at 298.15 K (vibrations below 60 cm^-1 counted as 60): 508.9 J/(mol K)
Rotational constants (GHz): 2.728, 0.280, 0.256

COC/C=C\C(=O)CNC(C)=O, C8H13NO3

25
COC/C=C\C(=O)CNC(C)=O
C 0.11 -1.34 -4.78
O -0.11 -0.09 -4.16
C -0.07 -0.21 -2.75
C -0.31 1.15 -2.19
C -0.34 1.49 -0.89
C -0.13 0.52 0.19
O 0.08 -0.66 0.00
C -0.18 1.09 1.59
N 0.05 0.05 2.55
C 0.09 0.31 3.88
C 0.37 -0.86 4.78
O -0.08 1.44 4.31
H 0.05 -1.18 -5.85
H -0.65 -2.07 -4.48
H 1.09 -1.74 -4.52
H -0.83 -0.91 -2.39
H 0.90 -0.60 -2.42
H -0.47 1.92 -2.94
H -0.52 2.52 -0.61
H -1.15 1.57 1.75
H 0.57 1.88 1.69
H 0.21 -0.88 2.18
H 1.27 -0.66 5.35
H 0.49 -1.80 4.24
H -0.46 -0.96 5.48

Frequencies (harmonic, cm-1): 18, 40, 50, 64, 67, 107, 129, 136, 189, 233, 238, 260, 311, 336, 437, 451, 486, 547, 571, 628, 644, 704, 750, 885, 977, 991, 1002, 1007, 1012, 1051, 1062, 1062, 1113, 1174, 1189, 1197, 1216, 1242, 1251, 1255, 1266, 1368, 1384, 1409, 1456, 1478, 1482, 1485, 1489, 1498, 1500, 1518, 1548, 1674, 1732, 1749, 2992, 2999, 3022, 3027, 3054, 3055, 3059, 3145, 3146, 3148, 3170, 3189, 3626
Zero-point energy: 129.7 kcal/mol
Entropy at 298.15 K (vibrations below 60 cm^-1 counted as 60): 503.2 J/(mol K)
Rotational constants (GHz): 3.200, 0.284, 0.263

CP(C)[C@H]1[C@H](C(=O)Nc2ccncn2)CCC[C@@H]1C(N)=O, C14H21N4O2P

42
CP(C)[C@H]1[C@H](C(=O)Nc2ccncn2)CCC[C@@H]1C(N)=O
C -1.75 -2.55 1.53
P -1.10 -0.86 1.83
C -2.32 0.06 0.80
C 0.49 -0.95 0.82
C 0.82 0.36 0.08
C -0.12 0.59 -1.09
O -0.49 -0.31 -1.82
N -0.44 1.91 -1.30
C -1.23 2.46 -2.30
C -1.80 1.73 -3.34
C -2.56 2.47 -4.23
N -2.76 3.79 -4.12
C -2.16 4.37 -3.08
N -1.40 3.77 -2.16
C 2.23 0.34 -0.52
C 3.30 0.02 0.51
C 3.00 -1.32 1.16
C 1.62 -1.29 1.82
C 1.37 -2.65 2.46
N 1.05 -2.63 3.78
O 1.50 -3.69 1.83
H -2.73 -2.63 2.01
H -1.10 -3.31 1.95
H -1.86 -2.74 0.46
H -2.07 1.12 0.74
H -2.43 -0.35 -0.20
H -3.27 -0.02 1.32
H 0.41 -1.75 0.08
H 0.75 1.20 0.78
H -0.11 2.59 -0.63
H -1.65 0.67 -3.44
H -3.04 1.99 -5.07
H -2.29 5.43 -2.97
H 2.25 -0.42 -1.31
H 2.43 1.30 -1.00
H 4.28 0.00 0.03
H 3.33 0.81 1.27
H 3.02 -2.12 0.42
H 3.75 -1.56 1.92
H 1.62 -0.53 2.60
H 0.70 -1.78 4.19
H 0.76 -3.51 4.19

Frequencies (harmonic, cm-1): 20, 28, 37, 50, 72, 86, 100, 122, 140, 150, 179, 182, 190, 227, 237, 249, 270, 288, 296, 303, 336, 344, 362, 372, 383, 388, 442, 489, 504, 555, 578, 611, 632, 641, 681, 690, 723, 738, 755, 768, 784, 794, 834, 848, 858, 873, 876, 888, 902, 925, 950, 972, 977, 988, 990, 1006, 1025, 1043, 1071, 1089, 1092, 1111, 1114, 1126, 1142, 1167, 1193, 1211, 1222, 1237, 1266, 1288, 1302, 1318, 1318, 1327, 1336, 1344, 1352, 1369, 1378, 1386, 1404, 1424, 1428, 1466, 1473, 1480, 1484, 1488, 1491, 1495, 1506, 1543, 1619, 1631, 1634, 1760, 1764, 3000, 3015, 3021, 3030, 3032, 3036, 3043, 3057, 3078, 3083, 3096, 3116, 3118, 3138, 3145, 3184, 3191, 3263, 3582, 3611, 3717
Zero-point energy: 218.9 kcal/mol
Entropy at 298.15 K (vibrations below 60 cm^-1 counted as 60): 627.0 J/(mol K)
Rotational constants (GHz): 0.627, 0.146, 0.131